Electron affinities of radicals (calculated, isolated molecules, 298.15 K, from a machine-learned potential, ±0.6 kcal/mol)

| radical | anion | electron affinity (kcal/mol) |
| --- | --- | --- |
| [CH2]C(=O)NCNC(=O)c1cccc(N)c1 | [CH2-]C(=O)NCNC(=O)c1cccc(N)c1 | 46.3 |
| CC(=O)NCNC(=O)c1cccc([NH])c1 | CC(=O)NCNC(=O)c1cccc([NH-])c1 | 47.7 |
| O=C[C]1CCC(O)CC1CO | O=C[C-]1CCC(O)CC1CO | 53.3 |
| [O]C1CCC(C=O)C(CO)C1 | O=CC1CCC([O-])CC1CO | 54.8 |
| [O]CC1CC(O)CCC1C=O | O=CC1CCC(O)CC1C[O-] | 67.4 |
| CC(=O)[N]CNC(=O)c1cccc(N)c1 | CC(=O)[N-]CNC(=O)c1cccc(N)c1 | 75.1 |
| CC(=O)NC[N]C(=O)c1cccc(N)c1 | CC(=O)NC[N-]C(=O)c1cccc(N)c1 | 77.7 |